## Bond lengths and angles (computed, isolated molecules, atoms numbered as in the SMILES, hydrogens last)

### Brc1ccc(/C=N\C2CCC2)c(/N=C\c2ccnnc2)c1

{"bond": "Br1-C2", "length_angstrom": 1.887}
{"bond": "C2:C3", "length_angstrom": 1.390}
{"bond": "C3:C4", "length_angstrom": 1.388}
{"bond": "C4:C5", "length_angstrom": 1.396}
{"bond": "C5-C6", "length_angstrom": 1.484}
{"bond": "C6=N7", "length_angstrom": 1.275}
{"bond": "N7-C8", "length_angstrom": 1.443}
{"bond": "C8-C9", "length_angstrom": 1.543}
{"bond": "C9-C10", "length_angstrom": 1.544}
{"bond": "C10-C11", "length_angstrom": 1.544}
{"bond": "C5:C12", "length_angstrom": 1.403}
{"bond": "C12-N13", "length_angstrom": 1.409}
{"bond": "N13=C14", "length_angstrom": 1.275}
{"bond": "C14-C15", "length_angstrom": 1.480}
{"bond": "C15:C16", "length_angstrom": 1.383}
{"bond": "C16:C17", "length_angstrom": 1.392}
{"bond": "C17:N18", "length_angstrom": 1.331}
{"bond": "N18:N19", "length_angstrom": 1.333}
{"bond": "N19:C20", "length_angstrom": 1.328}
{"bond": "C12:C21", "length_angstrom": 1.394}
{"bond": "C21:C2", "length_angstrom": 1.385}
{"bond": "C11-C8", "length_angstrom": 1.546}
{"bond": "C20:C15", "length_angstrom": 1.400}
{"bond": "C3-H22", "length_angstrom": 1.079}
{"bond": "C4-H23", "length_angstrom": 1.081}
{"bond": "C6-H24", "length_angstrom": 1.089}
{"bond": "C8-H25", "length_angstrom": 1.095}
{"bond": "C9-H26", "length_angstrom": 1.087}
{"bond": "C9-H27", "length_angstrom": 1.089}
{"bond": "C10-H28", "length_angstrom": 1.089}
{"bond": "C10-H29", "length_angstrom": 1.086}
{"bond": "C11-H30", "length_angstrom": 1.089}
{"bond": "C11-H31", "length_angstrom": 1.089}
{"bond": "C14-H32", "length_angstrom": 1.088}
{"bond": "C16-H33", "length_angstrom": 1.080}
{"bond": "C17-H34", "length_angstrom": 1.081}
{"bond": "C20-H35", "length_angstrom": 1.083}
{"bond": "C21-H36", "length_angstrom": 1.080}

{"angle": "Br1-C2-C3", "value_degrees": 119.4}
{"angle": "Br1-C2-C21", "value_degrees": 119.0}
{"angle": "C3-C2-C21", "value_degrees": 121.6}
{"angle": "C2-C3-C4", "value_degrees": 118.6}
{"angle": "C3-C4-C5", "value_degrees": 121.5}
{"angle": "C4-C5-C6", "value_degrees": 122.0}
{"angle": "C4-C5-C12", "value_degrees": 118.4}
{"angle": "C6-C5-C12", "value_degrees": 119.5}
{"angle": "C5-C6-N7", "value_degrees": 129.0}
{"angle": "C6-N7-C8", "value_degrees": 120.9}
{"angle": "N7-C8-C9", "value_degrees": 115.6}
{"angle": "N7-C8-C11", "value_degrees": 116.3}
{"angle": "C9-C8-C11", "value_degrees": 87.9}
{"angle": "C8-C9-C10", "value_degrees": 88.4}

### CC(C)/C=C\[C@@H](O)[S@](C)=O

{"bond": "C1-C2", "length_angstrom": 1.528}
{"bond": "C2-C3", "length_angstrom": 1.527}
{"bond": "C2-C4", "length_angstrom": 1.499}
{"bond": "C4=C5", "length_angstrom": 1.336}
{"bond": "C5-C6", "length_angstrom": 1.488}
{"bond": "C6-O7", "length_angstrom": 1.393}
{"bond": "C6-S8", "length_angstrom": 1.856}
{"bond": "S8-C9", "length_angstrom": 1.794}
{"bond": "S8=O10", "length_angstrom": 1.494}
{"bond": "C1-H11", "length_angstrom": 1.091}
{"bond": "C1-H12", "length_angstrom": 1.089}
{"bond": "C1-H13", "length_angstrom": 1.090}
{"bond": "C2-H14", "length_angstrom": 1.092}
{"bond": "C3-H15", "length_angstrom": 1.091}
{"bond": "C3-H16", "length_angstrom": 1.090}
{"bond": "C3-H17", "length_angstrom": 1.089}
{"bond": "C4-H18", "length_angstrom": 1.086}
{"bond": "C5-H19", "length_angstrom": 1.083}
{"bond": "C6-H20", "length_angstrom": 1.094}
{"bond": "O7-H21", "length_angstrom": 0.973}
{"bond": "C9-H22", "length_angstrom": 1.088}
{"bond": "C9-H23", "length_angstrom": 1.088}
{"bond": "C9-H24", "length_angstrom": 1.087}

{"angle": "C1-C2-C3", "value_degrees": 110.6}
{"angle": "C1-C2-C4", "value_degrees": 110.1}
{"angle": "C3-C2-C4", "value_degrees": 110.1}
{"angle": "C2-C4-C5", "value_degrees": 127.1}
{"angle": "C4-C5-C6", "value_degrees": 125.3}
{"angle": "C5-C6-O7", "value_degrees": 110.9}
{"angle": "C5-C6-S8", "value_degrees": 112.5}
{"angle": "O7-C6-S8", "value_degrees": 106.7}
{"angle": "C6-S8-C9", "value_degrees": 97.7}
{"angle": "C6-S8-O10", "value_degrees": 101.4}
{"angle": "C9-S8-O10", "value_degrees": 105.7}

### C/N=C(/CF)c1ccncc1

{"bond": "C1-N2", "length_angstrom": 1.452}
{"bond": "N2=C3", "length_angstrom": 1.273}
{"bond": "C3-C4", "length_angstrom": 1.505}
{"bond": "C4-F5", "length_angstrom": 1.389}
{"bond": "C3-C6", "length_angstrom": 1.493}
{"bond": "C6:C7", "length_angstrom": 1.392}
{"bond": "C7:C8", "length_angstrom": 1.390}
{"bond": "C8:N9", "length_angstrom": 1.335}
{"bond": "N9:C10", "length_angstrom": 1.335}
{"bond": "C10:C11", "length_angstrom": 1.389}
{"bond": "C11:C6", "length_angstrom": 1.393}
{"bond": "C1-H12", "length_angstrom": 1.090}
{"bond": "C1-H13", "length_angstrom": 1.088}
{"bond": "C1-H14", "length_angstrom": 1.091}
{"bond": "C4-H15", "length_angstrom": 1.086}
{"bond": "C4-H16", "length_angstrom": 1.091}
{"bond": "C7-H17", "length_angstrom": 1.080}
{"bond": "C8-H18", "length_angstrom": 1.082}
{"bond": "C10-H19", "length_angstrom": 1.082}
{"bond": "C11-H20", "length_angstrom": 1.081}

{"angle": "C1-N2-C3", "value_degrees": 120.3}
{"angle": "N2-C3-C4", "value_degrees": 116.8}
{"angle": "N2-C3-C6", "value_degrees": 126.3}
{"angle": "C4-C3-C6", "value_degrees": 116.9}
{"angle": "C3-C4-F5", "value_degrees": 110.0}
{"angle": "C3-C6-C7", "value_degrees": 121.7}
{"angle": "C3-C6-C11", "value_degrees": 120.6}
{"angle": "C7-C6-C11", "value_degrees": 117.8}
{"angle": "C6-C7-C8", "value_degrees": 118.7}
{"angle": "C7-C8-N9", "value_degrees": 124.0}
{"angle": "C8-N9-C10", "value_degrees": 116.8}
{"angle": "N9-C10-C11", "value_degrees": 123.7}
{"angle": "C10-C11-C6", "value_degrees": 119.0}

### CC(C)/C=N\CC=O

{"bond": "C1-C2", "length_angstrom": 1.527}
{"bond": "C2-C3", "length_angstrom": 1.529}
{"bond": "C2-C4", "length_angstrom": 1.504}
{"bond": "C4=N5", "length_angstrom": 1.272}
{"bond": "N5-C6", "length_angstrom": 1.445}
{"bond": "C6-C7", "length_angstrom": 1.510}
{"bond": "C7=O8", "length_angstrom": 1.204}
{"bond": "C1-H9", "length_angstrom": 1.090}
{"bond": "C1-H10", "length_angstrom": 1.091}
{"bond": "C1-H11", "length_angstrom": 1.088}
{"bond": "C2-H12", "length_angstrom": 1.090}
{"bond": "C3-H13", "length_angstrom": 1.090}
{"bond": "C3-H14", "length_angstrom": 1.091}
{"bond": "C3-H15", "length_angstrom": 1.090}
{"bond": "C4-H16", "length_angstrom": 1.092}
{"bond": "C6-H17", "length_angstrom": 1.091}
{"bond": "C6-H18", "length_angstrom": 1.098}
{"bond": "C7-H19", "length_angstrom": 1.105}

{"angle": "C1-C2-C3", "value_degrees": 110.9}
{"angle": "C1-C2-C4", "value_degrees": 109.1}
{"angle": "C3-C2-C4", "value_degrees": 109.0}
{"angle": "C2-C4-N5", "value_degrees": 130.5}
{"angle": "C4-N5-C6", "value_degrees": 118.9}
{"angle": "N5-C6-C7", "value_degrees": 114.3}
{"angle": "C6-C7-O8", "value_degrees": 124.9}

### C[Si](C)(C)[C@@]12C[C@@H]1[C@@H](C(=O)O)[C@H](C(F)F)N(C(=O)CN)C2

{"bond": "C1-Si2", "length_angstrom": 1.869}
{"bond": "Si2-C3", "length_angstrom": 1.868}
{"bond": "Si2-C4", "length_angstrom": 1.868}
{"bond": "Si2-C5", "length_angstrom": 1.873}
{"bond": "C5-C6", "length_angstrom": 1.516}
{"bond": "C6-C7", "length_angstrom": 1.494}
{"bond": "C7-C8", "length_angstrom": 1.522}
{"bond": "C8-C9", "length_angstrom": 1.512}
{"bond": "C9=O10", "length_angstrom": 1.202}
{"bond": "C9-O11", "length_angstrom": 1.343}
{"bond": "C8-C12", "length_angstrom": 1.538}
{"bond": "C12-C13", "length_angstrom": 1.521}
{"bond": "C13-F14", "length_angstrom": 1.364}
{"bond": "C13-F15", "length_angstrom": 1.359}
{"bond": "C12-N16", "length_angstrom": 1.461}
{"bond": "N16-C17", "length_angstrom": 1.360}
{"bond": "C17=O18", "length_angstrom": 1.224}
{"bond": "C17-C19", "length_angstrom": 1.531}
{"bond": "C19-N20", "length_angstrom": 1.446}
{"bond": "N16-C21", "length_angstrom": 1.459}
{"bond": "C7-C5", "length_angstrom": 1.518}
{"bond": "C21-C5", "length_angstrom": 1.520}
{"bond": "C1-H22", "length_angstrom": 1.091}
{"bond": "C1-H23", "length_angstrom": 1.091}
{"bond": "C1-H24", "length_angstrom": 1.091}
{"bond": "C3-H25", "length_angstrom": 1.092}
{"bond": "C3-H26", "length_angstrom": 1.092}
{"bond": "C3-H27", "length_angstrom": 1.090}
{"bond": "C4-H28", "length_angstrom": 1.091}
{"bond": "C4-H29", "length_angstrom": 1.090}
{"bond": "C4-H30", "length_angstrom": 1.091}
{"bond": "C6-H31", "length_angstrom": 1.080}
{"bond": "C6-H32", "length_angstrom": 1.082}
{"bond": "C7-H33", "length_angstrom": 1.083}
{"bond": "C8-H34", "length_angstrom": 1.088}
{"bond": "O11-H35", "length_angstrom": 0.966}
{"bond": "C12-H36", "length_angstrom": 1.091}
{"bond": "C13-H37", "length_angstrom": 1.085}
{"bond": "C19-H38", "length_angstrom": 1.091}
{"bond": "C19-H39", "length_angstrom": 1.091}
{"bond": "N20-H40", "length_angstrom": 1.012}
{"bond": "N20-H41", "length_angstrom": 1.012}
{"bond": "C21-H42", "length_angstrom": 1.085}
{"bond": "C21-H43", "length_angstrom": 1.093}

{"angle": "C1-Si2-C3", "value_degrees": 110.8}
{"angle": "C1-Si2-C4", "value_degrees": 109.4}
{"angle": "C1-Si2-C5", "value_degrees": 109.6}
{"angle": "C3-Si2-C4", "value_degrees": 108.8}
{"angle": "C3-Si2-C5", "value_degrees": 109.6}
{"angle": "C4-Si2-C5", "value_degrees": 108.6}
{"angle": "Si2-C5-C6", "value_degrees": 119.7}
{"angle": "Si2-C5-C7", "value_degrees": 116.8}
{"angle": "Si2-C5-C21", "value_degrees": 119.3}
{"angle": "C6-C5-C7", "value_degrees": 59.0}
{"angle": "C6-C5-C21", "value_degrees": 116.5}
{"angle": "C7-C5-C21", "value_degrees": 110.2}
{"angle": "C5-C6-C7", "value_degrees": 60.6}
{"angle": "C6-C7-C8", "value_degrees": 119.8}

### C[Si](C)(C)[C@@]12C[C@@H]1[C@H](C(=O)O)[C@@H](C(F)F)N(C(=O)CN)C2

{"bond": "C1-Si2", "length_angstrom": 1.868}
{"bond": "Si2-C3", "length_angstrom": 1.868}
{"bond": "Si2-C4", "length_angstrom": 1.866}
{"bond": "Si2-C5", "length_angstrom": 1.869}
{"bond": "C5-C6", "length_angstrom": 1.518}
{"bond": "C6-C7", "length_angstrom": 1.498}
{"bond": "C7-C8", "length_angstrom": 1.521}
{"bond": "C8-C9", "length_angstrom": 1.514}
{"bond": "C9=O10", "length_angstrom": 1.202}
{"bond": "C9-O11", "length_angstrom": 1.347}
{"bond": "C8-C12", "length_angstrom": 1.534}
{"bond": "C12-C13", "length_angstrom": 1.517}
{"bond": "C13-F14", "length_angstrom": 1.363}
{"bond": "C13-F15", "length_angstrom": 1.359}
{"bond": "C12-N16", "length_angstrom": 1.460}
{"bond": "N16-C17", "length_angstrom": 1.364}
{"bond": "C17=O18", "length_angstrom": 1.223}
{"bond": "C17-C19", "length_angstrom": 1.530}
{"bond": "C19-N20", "length_angstrom": 1.446}
{"bond": "N16-C21", "length_angstrom": 1.454}
{"bond": "C7-C5", "length_angstrom": 1.508}
{"bond": "C21-C5", "length_angstrom": 1.521}
{"bond": "C1-H22", "length_angstrom": 1.091}
{"bond": "C1-H23", "length_angstrom": 1.091}
{"bond": "C1-H24", "length_angstrom": 1.091}
{"bond": "C3-H25", "length_angstrom": 1.091}
{"bond": "C3-H26", "length_angstrom": 1.091}
{"bond": "C3-H27", "length_angstrom": 1.091}
{"bond": "C4-H28", "length_angstrom": 1.091}
{"bond": "C4-H29", "length_angstrom": 1.091}
{"bond": "C4-H30", "length_angstrom": 1.091}
{"bond": "C6-H31", "length_angstrom": 1.081}
{"bond": "C6-H32", "length_angstrom": 1.081}
{"bond": "C7-H33", "length_angstrom": 1.083}
{"bond": "C8-H34", "length_angstrom": 1.091}
{"bond": "O11-H35", "length_angstrom": 0.965}
{"bond": "C12-H36", "length_angstrom": 1.088}
{"bond": "C13-H37", "length_angstrom": 1.087}
{"bond": "C19-H38", "length_angstrom": 1.093}
{"bond": "C19-H39", "length_angstrom": 1.090}
{"bond": "N20-H40", "length_angstrom": 1.012}
{"bond": "N20-H41", "length_angstrom": 1.012}
{"bond": "C21-H42", "length_angstrom": 1.093}
{"bond": "C21-H43", "length_angstrom": 1.086}

{"angle": "C1-Si2-C3", "value_degrees": 110.1}
{"angle": "C1-Si2-C4", "value_degrees": 110.0}
{"angle": "C1-Si2-C5", "value_degrees": 108.7}
{"angle": "C3-Si2-C4", "value_degrees": 110.1}
{"angle": "C3-Si2-C5", "value_degrees": 108.4}
{"angle": "C4-Si2-C5", "value_degrees": 109.4}
{"angle": "Si2-C5-C6", "value_degrees": 119.5}
{"angle": "Si2-C5-C7", "value_degrees": 120.2}
{"angle": "Si2-C5-C21", "value_degrees": 116.5}
{"angle": "C6-C5-C7", "value_degrees": 59.3}
{"angle": "C6-C5-C21", "value_degrees": 116.7}
{"angle": "C7-C5-C21", "value_degrees": 112.3}
{"angle": "C5-C6-C7", "value_degrees": 60.0}
{"angle": "C6-C7-C8", "value_degrees": 121.9}